Effects of one substituent (computed, isolated molecules, 298.15 K, from a machine-learned potential, ±2 kJ/mol):

Bond dissociation enthalpy

substituent: molecule; product; bond dissociation enthalpy (kJ/mol)
- ethyl: CCc1cccc(Br)n1; CCc1cc[c]c(Br)n1 + [H]; 479.7
- cyano: N#Cc1cccc(Br)n1; N#Cc1cc[c]c(Br)n1 + [H]; 480.9
- trifluoromethyl: FC(F)(F)c1cccc(Br)n1; FC(F)(F)c1cc[c]c(Br)n1 + [H]; 480.9
- hydroxymethyl: OCc1cccc(Br)n1; OCc1cc[c]c(Br)n1 + [H]; 481.9
- methylthio: CSc1cccc(Br)n1; CSc1cc[c]c(Br)n1 + [H]; 482.1
- mercapto: Sc1cccc(Br)n1; Sc1cc[c]c(Br)n1 + [H]; 482.2
- dimethylamino: CN(C)c1cccc(Br)n1; CN(C)c1cc[c]c(Br)n1 + [H]; 484.2
- methoxy: COc1cccc(Br)n1; COc1cc[c]c(Br)n1 + [H]; 484.3

- H: CCCCC(=O)N=[N+]=[N-]; [CH2]C + [CH2]CC(=O)N=[N+]=[N-]; 372.0
- formyl: [N-]=[N+]=NC(=O)CCCCC=O; [CH2]CC(=O)N=[N+]=[N-] + [CH2]CC=O; 375.0
- methoxycarbonyl: COC(=O)CCCCC(=O)N=[N+]=[N-]; [CH2]CC(=O)OC + [CH2]CC(=O)N=[N+]=[N-]; 376.8
- trifluoromethyl: [N-]=[N+]=NC(=O)CCCCC(F)(F)F; [CH2]CC(=O)N=[N+]=[N-] + [CH2]CC(F)(F)F; 377.3
- carbamoyl: [N-]=[N+]=NC(=O)CCCCC(N)=O; [CH2]CC(=O)N=[N+]=[N-] + [CH2]CC(N)=O; 380.9
- dimethylamino: CN(C)CCCCC(=O)N=[N+]=[N-]; [CH2]CN(C)C + [CH2]CC(=O)N=[N+]=[N-]; 381.1
- cyano: N#CCCCCC(=O)N=[N+]=[N-]; [CH2]CC#N + [CH2]CC(=O)N=[N+]=[N-]; 381.5
- methoxy: COCCCCC(=O)N=[N+]=[N-]; [CH2]COC + [CH2]CC(=O)N=[N+]=[N-]; 384.6

Hydrolysis of the C(=O)-O bond with O

substituent: molecule; product; reaction enthalpy (kJ/mol)
- methylsulfonyl: CS(=O)(=O)COC(=O)CBr; CS(=O)(=O)CO + O=C(O)CBr; 0.0
- bromo: O=C(CBr)OCBr; O=C(O)CBr + OCBr; 4.2
- cyano: N#CCOC(=O)CBr; N#CCO + O=C(O)CBr; 9.9
- methylthio: CSCOC(=O)CBr; CSCO + O=C(O)CBr; 11.2
- benzyl: O=C(CBr)OCCc1ccccc1; O=C(O)CBr + OCCc1ccccc1; 20.1
- amino: NCOC(=O)CBr; NCO + O=C(O)CBr; 20.3
- cyclopropyl: O=C(CBr)OCC1CC1; O=C(O)CBr + OCC1CC1; 21.8
- methyl: CCOC(=O)CBr; CCO + O=C(O)CBr; 23.8